# Calculated tautomers (gas phase, 298.15 K, ±0.02 eV)

tautomer A,tautomer B,ΔH (A to B) (eV),ΔG (A to B) (eV),B at equilibrium (%)
COc1cccnc1NC(C)=O,COc1cccnc1N=C(C)O,0.270,0.285,<1
COc1cccnc1NC(C)=O,C=C(O)N=c1[nH]cccc1OC,1.477,1.494,<1
COc1cccnc1NC(C)=O,C=C(O)Nc1ncccc1OC,0.759,0.775,<1
COc1cccnc1NC(C)=O,COc1ccc[nH]c1=NC(C)=O,0.343,0.344,<1
COc1ncccc1NC(C)=O,COc1ncccc1N=C(C)O,0.528,0.560,<1
COc1ncccc1NC(C)=O,C=C(O)Nc1cccnc1OC,1.094,1.122,<1
CS(=O)(=O)Oc1ncccc1O,CS(=O)(=O)OC1=NC=CCC1=O,1.029,1.006,<1
CS(=O)(=O)c1cccnc1Cc1ccccc1,CS(=O)(=O)C1=CC=CNC1=Cc1ccccc1,0.759,0.739,<1
CS(=O)(=O)c1cccnc1N,CS(=O)(=O)c1ccc[nH]c1=N,0.723,0.712,<1
CS(=O)(=O)c1cccnc1O,CS(=O)(=O)c1ccc[nH]c1=O,-0.011,-0.026,73